Conformers (computed, isolated molecules, atoms numbered as in the SMILES, hydrogens last, from a machine-learned potential, ±0.1 kcal/mol)

COC(=O)c1cc(C(C)(C)C)[nH]n1:

| conformer | shape | relative energy (kcal/mol) |
| --- | --- | --- |
| 1 | C1-O2-C3-O4 0°; O2-C3-C5-C6 180°; C6-C7-C8-C9 121° | 0.00 |
| 2 | C1-O2-C3-O4 0°; O2-C3-C5-C6 -1°; C6-C7-C8-C9 0° | 0.80 |
| 3 | C1-O2-C3-O4 171°; O2-C3-C5-C6 167°; C6-C7-C8-C9 118° | 7.20 |

COC(=O)c1cc(C(C)=O)[nH]n1:

| conformer | shape | relative energy (kcal/mol) |
| --- | --- | --- |
| 1 | C1-O2-C3-O4 0°; O2-C3-C5-C6 -180°; C6-C7-C8-C9 0° | 0.00 |
| 2 | C1-O2-C3-O4 0°; O2-C3-C5-C6 1°; C6-C7-C8-C9 0° | 0.91 |
| 3 | C1-O2-C3-O4 0°; O2-C3-C5-C6 -180°; C6-C7-C8-C9 180° | 3.97 |